**Electron affinities of radicals (calculated, gas phase, 298.15 K, ±2 kJ/mol)**

| radical | anion | electron affinity (kJ/mol) |
| --- | --- | --- |
| CCC([O])=C=O | CCC([O-])=C=O | 121.4 |
| CN(C)CC([S])=C=O | CN(C)CC([S-])=C=O | 183.8 |
| COC(=O)[CH]C(F)=C=O | COC(=O)[CH-]C(F)=C=O | 200.2 |
| COCC(=C=O)CC[O] | COCC(=C=O)CC[O-] | 215.8 |